**Bonds broken and formed, computed (isolated molecules, 298.15 K, bond dissociation enthalpies in kJ/mol, ±1.9 kJ/mol)**

C1=NCCO1 + chlorine, ClCl → ClC1=NCCO1 + hydrogen chloride, Cl; broken C-H in C1=NCCO1 478, Cl-Cl in chlorine, ClCl 242; formed C-Cl in ClC1=NCCO1 405, H-Cl in hydrogen chloride, Cl 431; ΔH 720 - 836 = -116 kJ/mol

CC#CCCBr + hydrogen peroxide, OO → OCCBr + CC#CO; broken C-C in CC#CCCBr 510, O-O in hydrogen peroxide, OO 210; formed C-O in OCCBr 389, C-O in CC#CO 504; ΔH 720 - 893 = -173 kJ/mol

O=C(O)C(=O)CCl + hydrogen fluoride, F → O=C(O)F + O=CCCl; broken C-C in O=C(O)C(=O)CCl 331, F-H in hydrogen fluoride, F 570; formed C-F in O=C(O)F 509, C-H in O=CCCl 373; ΔH 901 - 882 = 19 kJ/mol

CSc1ccncc1S + ammonia, N → NS + CSc1ccncc1; broken S-C in CSc1ccncc1S 363, N-H in ammonia, N 449; formed S-N in NS 279, C-H in CSc1ccncc1 472; ΔH 812 - 751 = 61 kJ/mol

C#CC(Cl)CC + methane, C → C#CC(Cl)C(C)C + hydrogen, [H][H]; broken C-H in C#CC(Cl)CC 412, C-H in methane, C 438; formed C-C in C#CC(Cl)C(C)C 369, H-H in hydrogen, [H][H] 435; ΔH 850 - 804 = 46 kJ/mol